# Isomers of C10H13BN2O2, calculated (gas phase, 298.15 K, ±0.7 kcal/mol)

isomer                          enthalpy above the lowest of these (kcal/mol)
C=CCCC#Cc1c[nH]c(B(O)OC)n1      27.8
C=C[C@@H](N/C=C\B(O)O)c1ccncc1  0.0